Conformers of C=C[C@@H](S/C=C\c1cccs1)N(C)C (calculated, isolated molecules, atoms numbered as in the SMILES, hydrogens last, machine-learned potential, ±0.1 kcal/mol)

{"conformer": "1", "shape": "C1-C2-C3-S4 -143°; C2-C3-S4-C5 47°; C3-S4-C5-C6 163°; C5-C6-C7-C8 8°; C2-C3-N12-C13 -74°", "relative_energy_kcal_per_mol": 0.00}
{"conformer": "2", "shape": "C1-C2-C3-S4 115°; C2-C3-S4-C5 -70°; C3-S4-C5-C6 178°; C5-C6-C7-C8 4°; C2-C3-N12-C13 -62°", "relative_energy_kcal_per_mol": 1.35}
{"conformer": "3", "shape": "C1-C2-C3-S4 -143°; C2-C3-S4-C5 -78°; C3-S4-C5-C6 168°; C5-C6-C7-C8 8°; C2-C3-N12-C13 161°", "relative_energy_kcal_per_mol": 1.45}
{"conformer": "4", "shape": "C1-C2-C3-S4 113°; C2-C3-S4-C5 -72°; C3-S4-C5-C6 -173°; C5-C6-C7-C8 -6°; C2-C3-N12-C13 48°", "relative_energy_kcal_per_mol": 1.97}
{"conformer": "5", "shape": "C1-C2-C3-S4 112°; C2-C3-S4-C5 -72°; C3-S4-C5-C6 -166°; C5-C6-C7-C8 -14°; C2-C3-N12-C13 172°", "relative_energy_kcal_per_mol": 1.98}